**Computed conformers (gas phase, atoms numbered as in the SMILES, hydrogens last, ±0.4 kJ/mol)**

CC[C@@H]1NC[C@@H]2NCC[C@H]2S1:

conformer  shape                                                                         relative energy (kJ/mol)
1          C1-C2-C3-N4 -68°                                                              0.0
2          C1-C2-C3-N4 -177°                                                             1.6
3          C1-C2-C3-N4 -55°; C2 on C3 axial; N7 on C6 equatorial; C9 on C10 equatorial   3.8
4          C1-C2-C3-N4 -167°; C2 on C3 axial; N7 on C6 equatorial; C9 on C10 equatorial  4.6
5          C1-C2-C3-N4 178°                                                              13.7

CC[C@@H]1NC[C@H]2NCC[C@@H]2S1:

conformer  shape                                                                              relative energy (kJ/mol)
1          C1-C2-C3-N4 -65°; C2 on C3 equatorial; N7 on C6 equatorial; C9 on C10 equatorial   0.0
2          C1-C2-C3-N4 -173°; C2 on C3 equatorial; N7 on C6 equatorial; C9 on C10 equatorial  0.4
3          C1-C2-C3-N4 60°; C2 on C3 equatorial; N7 on C6 equatorial; C9 on C10 equatorial    2.0
4          C1-C2-C3-N4 -175°; C2 on C3 equatorial; N7 on C6 equatorial; C9 on C10 equatorial  11.7
5          C1-C2-C3-N4 -65°; C2 on C3 equatorial; N7 on C6 equatorial; C9 on C10 equatorial   12.2

CC[C@@H]1NCC[C@@H]1[C@@H](N)C#Cc1ccnnc1CN:

conformer  shape                                                                                                                               relative energy (kJ/mol)
1          C1-C2-C3-N4 -64°; C6-C7-C8-N9 62°; C7-C8-N9-H33 -180°; N16-C17-C18-N19 -2°; C17-C18-N19-H39 55°                                     0.0
2          C1-C2-C3-N4 -175°; C6-C7-C8-N9 -55°; C7-C8-N9-H33 -31°; N16-C17-C18-N19 109°; C17-C18-N19-H39 -64°; hydrogen bond N9-H···N4 2.24 Å  0.2
3          C1-C2-C3-N4 -65°; C6-C7-C8-N9 -57°; C7-C8-N9-H33 -23°; N16-C17-C18-N19 -106°; C17-C18-N19-H39 -59°; hydrogen bond N9-H···N4 2.23 Å  1.4
4          C1-C2-C3-N4 -63°; C6-C7-C8-N9 62°; C7-C8-N9-H33 60°; N16-C17-C18-N19 98°; C17-C18-N19-H39 55°                                       3.6
5          C1-C2-C3-N4 -66°; C6-C7-C8-N9 -49°; C7-C8-N9-H33 -49°; N16-C17-C18-N19 22°; C17-C18-N19-H39 -37°; hydrogen bond N9-H···N4 2.21 Å    4.8

CC[C@@H]1NCC[C@H]1[C@@H](N)C#Cc1ccnnc1CN:

conformer  shape                                                                                                                              relative energy (kJ/mol)
1          C1-C2-C3-N4 -65°; C6-C7-C8-N9 61°; C7-C8-N9-H33 76°; N16-C17-C18-N19 -83°; C17-C18-N19-H39 -180°                                   0.0
2          C1-C2-C3-N4 -61°; C6-C7-C8-N9 174°; C7-C8-N9-H33 66°; N16-C17-C18-N19 23°; C17-C18-N19-H39 -40°                                    2.9
3          C1-C2-C3-N4 61°; C6-C7-C8-N9 -58°; C7-C8-N9-H33 -179°; N16-C17-C18-N19 91°; C17-C18-N19-H39 -62°; hydrogen bond N4-H···N19 2.25 Å  3.1
4          C1-C2-C3-N4 -175°; C6-C7-C8-N9 171°; C7-C8-N9-H33 -179°; N16-C17-C18-N19 101°; C17-C18-N19-H39 -60°                                3.2
5          C1-C2-C3-N4 -63°; C6-C7-C8-N9 176°; C7-C8-N9-H33 -68°; N16-C17-C18-N19 0°; C17-C18-N19-H39 57°                                     7.1